## Conformers, calculated (isolated molecules, atoms numbered as in the SMILES, hydrogens last, from a machine-learned potential, ±0.1 kcal/mol)

### Cc1ccc(C[C@H](O)[C@@H](O)P(C)C)cc1

{"conformer": "1", "shape": "C4-C5-C6-C7 -83°; C5-C6-C7-O8 -61°; C6-C7-O8-H24 59°; C6-C7-C9-O10 173°; C7-C9-O10-H26 -41°; hydrogen bond O10-H···O8 2.09 Å", "energy_above_the_lowest_kcal_per_mol": 0.00}
{"conformer": "2", "shape": "C4-C5-C6-C7 -85°; C5-C6-C7-O8 -61°; C6-C7-O8-H24 60°; C6-C7-C9-O10 171°; C7-C9-O10-H26 -41°; hydrogen bond O10-H···O8 2.08 Å", "energy_above_the_lowest_kcal_per_mol": 0.02}
{"conformer": "3", "shape": "C4-C5-C6-C7 -80°; C5-C6-C7-O8 -58°; C6-C7-O8-H24 47°; C6-C7-C9-O10 63°; C7-C9-O10-H26 48°; hydrogen bond O10-H···O8 2.25 Å", "energy_above_the_lowest_kcal_per_mol": 0.34}
{"conformer": "4", "shape": "C4-C5-C6-C7 -96°; C5-C6-C7-O8 -178°; C6-C7-O8-H24 48°; C6-C7-C9-O10 59°; C7-C9-O10-H26 51°", "energy_above_the_lowest_kcal_per_mol": 1.31}
{"conformer": "5", "shape": "C4-C5-C6-C7 -82°; C5-C6-C7-O8 -58°; C6-C7-O8-H24 59°; C6-C7-C9-O10 179°; C7-C9-O10-H26 -41°; hydrogen bond O10-H···O8 2.13 Å", "energy_above_the_lowest_kcal_per_mol": 1.68}

### C[Si](C)(C)[C@](N)(O)CC=O

{"conformer": "1", "shape": "C1-Si2-C5-N6 173°; Si2-C5-N6-H20 -177°; Si2-C5-O7-H22 178°; Si2-C5-C8-C9 174°; C5-C8-C9-O10 -3°; hydrogen bond O7-H···O10 2.17 Å", "energy_above_the_lowest_kcal_per_mol": 0.00}
{"conformer": "2", "shape": "C1-Si2-C5-N6 -78°; Si2-C5-N6-H20 -176°; Si2-C5-O7-H22 -70°; Si2-C5-C8-C9 70°; C5-C8-C9-O10 11°; hydrogen bond O7-H···O10 2.06 Å", "energy_above_the_lowest_kcal_per_mol": 1.00}
{"conformer": "3", "shape": "C1-Si2-C5-N6 -74°; Si2-C5-N6-H20 174°; Si2-C5-O7-H22 171°; Si2-C5-C8-C9 60°; C5-C8-C9-O10 -125°", "energy_above_the_lowest_kcal_per_mol": 2.96}
{"conformer": "4", "shape": "C1-Si2-C5-N6 84°; Si2-C5-N6-H20 62°; Si2-C5-O7-H22 66°; Si2-C5-C8-C9 -65°; C5-C8-C9-O10 -1°", "energy_above_the_lowest_kcal_per_mol": 3.02}
{"conformer": "5", "shape": "C1-Si2-C5-N6 178°; Si2-C5-N6-H20 -62°; Si2-C5-O7-H22 66°; Si2-C5-C8-C9 171°; C5-C8-C9-O10 82°", "energy_above_the_lowest_kcal_per_mol": 3.20}

### CSN1CCO[C@H](C)C1

{"conformer": "1", "shape": "C1-S2-N3-C4 66°; S2 on N3 equatorial; C8 on C7 equatorial", "energy_above_the_lowest_kcal_per_mol": 0.00}
{"conformer": "2", "shape": "C1-S2-N3-C4 -116°; S2 on N3 equatorial; C8 on C7 equatorial", "energy_above_the_lowest_kcal_per_mol": 1.14}
{"conformer": "3", "shape": "C1-S2-N3-C4 115°; S2 on N3 axial; C8 on C7 equatorial", "energy_above_the_lowest_kcal_per_mol": 2.25}

### C[Si](C)(CN)c1nncc2ccc(Br)c(CO)c12

{"conformer": "1", "shape": "C1-Si2-C4-N5 -146°; Si2-C4-N5-H27 -159°; C1-Si2-C6-N7 -110°; C13-C15-C16-O17 -76°; C15-C16-O17-H34 -70°; hydrogen bond O17-H···N5 1.87 Å", "energy_above_the_lowest_kcal_per_mol": 0.00}
{"conformer": "2", "shape": "C1-Si2-C4-N5 -84°; Si2-C4-N5-H27 -70°; C1-Si2-C6-N7 -134°; C13-C15-C16-O17 -80°; C15-C16-O17-H34 -47°; hydrogen bond O17-H···N5 1.84 Å", "energy_above_the_lowest_kcal_per_mol": 0.61}
{"conformer": "3", "shape": "C1-Si2-C4-N5 -180°; Si2-C4-N5-H27 172°; C1-Si2-C6-N7 -110°; C13-C15-C16-O17 79°; C15-C16-O17-H34 62°", "energy_above_the_lowest_kcal_per_mol": 4.14}
{"conformer": "4", "shape": "C1-Si2-C4-N5 -163°; Si2-C4-N5-H27 -160°; C1-Si2-C6-N7 -99°; C13-C15-C16-O17 -73°; C15-C16-O17-H34 71°", "energy_above_the_lowest_kcal_per_mol": 4.46}
{"conformer": "5", "shape": "C1-Si2-C4-N5 29°; Si2-C4-N5-H27 -74°; C1-Si2-C6-N7 -117°; C13-C15-C16-O17 -81°; C15-C16-O17-H34 70°", "energy_above_the_lowest_kcal_per_mol": 4.69}

### CO[C@H]1O[C@H](N(C)c2nnsn2)CCN(C=O)C[C@@H]1N

{"conformer": "1", "shape": "C1-O2-C3-O4 64°; O4-C5-N6-C7 -57°; C5-N6-C8-N9 -7°; C14-N15-C16-O17 3°; C18-C19-N20-H37 63°", "energy_above_the_lowest_kcal_per_mol": 0.00}
{"conformer": "2", "shape": "C1-O2-C3-O4 70°; O4-C5-N6-C7 -47°; C5-N6-C8-N9 30°; C14-N15-C16-O17 -177°; C18-C19-N20-H37 60°", "energy_above_the_lowest_kcal_per_mol": 1.45}
{"conformer": "3", "shape": "C1-O2-C3-O4 68°; O4-C5-N6-C7 -47°; C5-N6-C8-N9 -157°; C14-N15-C16-O17 -177°; C18-C19-N20-H37 60°", "energy_above_the_lowest_kcal_per_mol": 2.25}
{"conformer": "4", "shape": "C1-O2-C3-O4 71°; O4-C5-N6-C7 101°; C5-N6-C8-N9 -26°; C14-N15-C16-O17 3°; C18-C19-N20-H37 62°", "energy_above_the_lowest_kcal_per_mol": 3.97}
{"conformer": "5", "shape": "C1-O2-C3-O4 67°; O4-C5-N6-C7 -54°; C5-N6-C8-N9 174°; C14-N15-C16-O17 4°; C18-C19-N20-H37 -49°", "energy_above_the_lowest_kcal_per_mol": 4.41}

### CO[C@H]1O[C@@H](N(C)c2nnsn2)CCN(C=O)C[C@H]1N

{"conformer": "1", "shape": "C1-O2-C3-O4 63°; O4-C5-N6-C7 64°; C5-N6-C8-N9 -5°; C14-N15-C16-O17 5°; C18-C19-N20-H37 75°", "energy_above_the_lowest_kcal_per_mol": 0.00}
{"conformer": "2", "shape": "C1-O2-C3-O4 65°; O4-C5-N6-C7 56°; C5-N6-C8-N9 -171°; C14-N15-C16-O17 6°; C18-C19-N20-H37 74°", "energy_above_the_lowest_kcal_per_mol": 1.10}
{"conformer": "3", "shape": "C1-O2-C3-O4 151°; O4-C5-N6-C7 72°; C5-N6-C8-N9 -24°; C14-N15-C16-O17 6°; C18-C19-N20-H37 -172°", "energy_above_the_lowest_kcal_per_mol": 2.31}
{"conformer": "4", "shape": "C1-O2-C3-O4 68°; O4-C5-N6-C7 54°; C5-N6-C8-N9 -171°; C14-N15-C16-O17 -4°; C18-C19-N20-H37 -58°", "energy_above_the_lowest_kcal_per_mol": 3.54}
{"conformer": "5", "shape": "C1-O2-C3-O4 65°; O4-C5-N6-C7 -88°; C5-N6-C8-N9 26°; C14-N15-C16-O17 177°; C18-C19-N20-H37 73°", "energy_above_the_lowest_kcal_per_mol": 4.96}